**Acidities, computed (gas phase, 298.15 K, ±0.5 kcal/mol)**

**C#CCC(O)(O)C[SiH3]**

ion formed,atom,deprotonation enthalpy (kcal/mol)
[C-]#CCC(O)(O)C[SiH3],C,363.0

**CCCS(=O)(=O)NCOC**

ion formed,atom,deprotonation enthalpy (kcal/mol)
CCCS(=O)(=O)[N-]COC,N,342.0
CC[CH-]S(=O)(=O)NCOC,C,366.8

**NCC1CCN(CN)CC1**

ion formed,atom,deprotonation enthalpy (kcal/mol)
[NH-]CN1CCC(CN)CC1,N,390.7
[NH-]CC1CCN(CN)CC1,N,393.2

**CC(=O)Oc1ccc(C=O)cn1**

ion formed,atom,deprotonation enthalpy (kcal/mol)
[CH2-]C(=O)Oc1ccc(C=O)cn1,C,351.2

**CS(=O)(=O)c1ccccc1C(=O)O**

ion formed,atom,deprotonation enthalpy (kcal/mol)
CS(=O)(=O)c1ccccc1C(=O)[O-],O,329.4
[CH2-]S(=O)(=O)c1ccccc1C(=O)O,C,348.6